**Enthalpies of isomers, calculated (gas phase, 298.15 K, ±1.5 kJ/mol)**

C6H12N2

isomer	enthalpy above the lowest of these (kJ/mol)
N[C@H]1N[C@@H]1C1CCC1	0
NC[C@H]1N[C@@H]1C1CC1	15
C=CC[N@]1C[C@H]1CN	17
CN(C)N1C=CCC1	20
C=C[C@H]1N[C@@H]1N(C)C	26

C12H17ClSi

isomer	enthalpy above the lowest of these (kJ/mol)
C[Si](C)(C)c1cccc(/C=C/CCl)c1	0
[SiH3][C@@H]1CC[C@@H](c2ccc(Cl)cc2)CC1	59

C6H8OS

isomer	enthalpy above the lowest of these (kJ/mol)
Cc1ccc(CO)s1	0
CCOc1ccsc1	30
CCc1coc(S)c1	38
CCOc1cccs1	41
COc1ccc(C)s1	45
CSCc1ccoc1	50